Calculated electron affinities of radicals (isolated molecules, 298.15 K, ±0.03 eV):

| radical | anion | electron affinity (eV) |
| --- | --- | --- |
| NCC1C[C](F)C(=O)O1 | NCC1C[C-](F)C(=O)O1 | 1.781 |
| [O]NCC1(CC(c2ncon2)C(O)F)CNCCOC1 | [O-]NCC1(CC(c2ncon2)C(O)F)CNCCOC1 | 1.048 |
| O[N]CC1(CC(c2ncon2)C(O)F)CNCCOC1 | O[N-]CC1(CC(c2ncon2)C(O)F)CNCCOC1 | 1.097 |
| [O]C(F)C(CC1(CNO)CNCCOC1)c1ncon1 | [O-]C(F)C(CC1(CNO)CNCCOC1)c1ncon1 | 3.289 |
| ONCC1(CC(c2ncon2)C(O)F)C[N]CCOC1 | ONCC1(CC(c2ncon2)C(O)F)C[N-]CCOC1 | 1.623 |